Heats of reaction, computed (gas phase, 298.15 K, ±0.4 to 0.9 kcal/mol):

reaction	type	reaction enthalpy (kcal/mol)	ΔG (kcal/mol)
NC(=O)c1cc(O)cc([N+](=O)[O-])c1 + 3 hydrogen, [H][H] ⇌ NC(=O)c1cc(N)cc(O)c1 + 2 water, O	reduction of the nitro group with hydrogen	-110.7	-107.5
NC(=O)c1cc(O)cc([N+](=O)[O-])c1 + methane, C ⇌ Cc1cc(O)cc([N+](=O)[O-])c1 + formamide, NC=O	exchange of groups with methane	7.3	4.1
CC(C)(C)c1ccncn1 + chlorine, ClCl ⇌ CC(C)(C)c1cc(Cl)ncn1 + hydrogen chloride, Cl	chlorination of the aromatic ring	-31.9	-31.2
CC(C)(C)c1ccncn1 + chlorine, ClCl ⇌ CC(C)(CCl)c1ccncn1 + hydrogen chloride, Cl	chlorination of a saturated carbon	-29.8	-29.1
CS(=O)(=O)c1coc(F)n1 + chlorine, ClCl ⇌ O=S(=O)(CCl)c1coc(F)n1 + hydrogen chloride, Cl	chlorination of a saturated carbon	-22.7	-22.1
CS(=O)(=O)c1coc(F)n1 + chlorine, ClCl ⇌ CS(=O)(=O)c1nc(F)oc1Cl + hydrogen chloride, Cl	chlorination of the aromatic ring	-22.5	-21.8
O=C1C=CC=CC1C1CO1 + water, O ⇌ O=C1C=CC(O)CC1C1CO1	addition of water to the C=C bond	-6.2	4.9
O=C1C=CC=CC1C1CO1 + hydrogen, [H][H] ⇌ O=C1CCC=CC1C1CO1	hydrogenation of the C=C bond	-22.5	-13.7
NC(=O)c1cnc(C(N)=O)cn1 + water, O ⇌ ammonia, N + NC(=O)c1cnc(C(=O)O)cn1	hydrolysis of the C(=O)-N bond	4.9	4.8
CS(=O)(=O)CNCN + chlorine, ClCl ⇌ CS(=O)(=O)C(Cl)NCN + hydrogen chloride, Cl	chlorination of a saturated carbon	-28.2	-28.5
CS(=O)(=O)CNCN + chlorine, ClCl ⇌ CS(=O)(=O)CNC(N)Cl + hydrogen chloride, Cl	chlorination of a saturated carbon	-34.8	-34.8
O=CC#[N+][O-] + hydroxylamine, NO ⇌ [O-][N+]#CC=NO + water, O	oxime formation	-16.2	-14.7
O=CC#[N+][O-] + hydrogen peroxide, OO ⇌ O=C(O)C#[N+][O-] + water, O	oxidation of the C(=O)-H group with hydrogen peroxide	-85.1	-83.8
CC(=O)Oc1ccc(C(C)C)[nH]1 + chlorine, ClCl ⇌ CC(C)c1ccc(OC(=O)CCl)[nH]1 + hydrogen chloride, Cl	chlorination of a saturated carbon	-22.6	-21.5
CC(=O)Oc1ccc(C(C)C)[nH]1 + nitric acid, O[N+](=O)[O-] ⇌ CC(=O)Oc1[nH]c(C(C)C)cc1[N+](=O)[O-] + water, O	nitration of the aromatic ring with nitric acid	-29.9	-28.2
ethylcyclopropane, CCC1CC1 + hydrogen, [H][H] ⇌ pentane, CCCCC	opening of the three-membered ring with hydrogen	-36.1	-28.1
ethylcyclopropane, CCC1CC1 + hydrogen, [H][H] ⇌ CCC(C)C	opening of the three-membered ring with hydrogen	-37.3	-29.4
O=C(OCC(F)F)c1cc(S)nn1B(O)O + chlorine, ClCl ⇌ O=C(OCC(F)F)c1c(Cl)c(S)nn1B(O)O + hydrogen chloride, Cl	chlorination of the aromatic ring	-21.3	-21.0
O=C(OCC(F)F)c1cc(S)nn1B(O)O + water, O ⇌ O=C(O)c1cc(S)nn1B(O)O + OCC(F)F	hydrolysis of the C(=O)-O bond	6.5	3.9
COc1ccc(C2CC2)nc1 + chlorine, ClCl ⇌ COc1ccc(C2(Cl)CC2)nc1 + hydrogen chloride, Cl	chlorination of a saturated carbon	-30.1	-29.3
COc1ccc(C2CC2)nc1 + nitric acid, O[N+](=O)[O-] ⇌ COc1cnc(C2CC2)c([N+](=O)[O-])c1 + water, O	nitration of the aromatic ring with nitric acid	-27.9	-26.5
C#CCCOCN(C)C + methane, C ⇌ ethylacetylene, C#CCC + COCN(C)C	exchange of groups with methane	5.5	3.6
C#CCCOCN(C)C + hydrogen, [H][H] ⇌ C=CCCOCN(C)C	hydrogenation of the C#C bond to C=C	-40.0	-30.9